Reaction thermochemistry, computed (isolated molecules, 298.15 K, ±2 kJ/mol)

reaction	type	heat of reaction (kJ/mol)	ΔG (kJ/mol)
CC(CCl)S(C)(=O)=O = C=C(C)S(C)(=O)=O + hydrogen chloride, Cl	loss of hydrogen chloride	59	12
CC(CF)C(F)(F)F + chlorine, ClCl = CC(C(F)Cl)C(F)(F)F + hydrogen chloride, Cl	chlorination of a saturated carbon	-122	-118
CC(CF)C(N)=O + water, O = CC(CF)C(=O)O + ammonia, N	hydrolysis of the C(=O)-N bond	8	7
CC(CF)C1CC1 + chlorine, ClCl = CC(C(F)Cl)C1CC1 + hydrogen chloride, Cl	chlorination of a saturated carbon	-133	-130
CC(CF)Cc1ccccc1 + chlorine, ClCl = CC(Cl)(CF)Cc1ccccc1 + hydrogen chloride, Cl	chlorination of a saturated carbon	-135	-130
CC(CF)N[N+](=O)[O-] + methane, C = CCF + CCN[N+](=O)[O-]	exchange of groups with methane	17	8